**Isomers of C5H10N2O2, calculated (isolated molecules, 298.15 K, ±0.8 kJ/mol)**

isomer: relative enthalpy (kJ/mol)
COC(=O)C/C=N/CN: 0
COC(=O)C/C=N\CN: 13